**Calculated geometry (isolated molecules, Å, at the energy minimum)**

C#C[C@@H](C=C)N/C=C/c1ccc(OC)cc1, C14H15NO:

Rotational constants (GHz): 1.911, 0.175, 0.164

31
C14H15NO
H -1.3035 -2.4493 2.1359
C -0.7397 -1.1470 0.6957
C 0.6913 -2.8354 1.7731
C 0.9313 -4.7320 3.4195
C 1.3822 -1.9788 2.7507
C -0.2800 3.0579 -2.2702
C 1.0698 1.6954 -0.8166
N -0.6223 -2.3390 1.4011
C -1.1273 0.9731 -1.4128
H 1.7047 3.5669 -1.6670
H -1.7671 -0.8270 0.5751
H 1.2866 -2.8435 0.8548
C 0.5410 -4.2603 2.2391
C 0.2574 -0.4395 0.1415
H -2.2293 2.2536 -2.7237
C 0.0489 0.7410 -0.7013
C -1.3043 2.1200 -2.1845
H 1.4115 -4.0948 4.1488
H 2.4040 -0.6243 4.2543
H 0.0578 -4.9060 1.5162
H -1.9204 0.2376 -1.3922
H 1.2871 -0.7099 0.3387
C 0.9139 2.8351 -1.5837
H -1.7248 3.6540 -4.4479
H 1.9997 1.5380 -0.2855
H -2.3928 4.5145 -3.0397
O -0.3413 4.2047 -3.0030
H 0.7808 -5.7711 3.6724
C 1.9239 -1.2620 3.5541
H -1.4007 5.3870 -4.2278
C -1.5383 4.4411 -3.7150

C#C/C=C\NC(C=C)C=C, C9H11N:

Rotational constants (GHz): 2.135, 0.750, 0.709

21
C9H11N
H -0.9963 4.3037 -0.9765
H 2.4795 0.1453 0.2959
C -0.0578 -1.6998 -0.6610
H -2.9288 -1.8642 2.0725
H -0.1799 -2.7772 -0.6410
C -2.1556 -1.7606 1.3255
H -2.3915 -2.0667 0.3161
H -0.7579 -0.9519 2.6618
H -0.3491 0.9507 0.3752
H -0.2765 -1.5829 -2.7462
H 1.0676 -1.5108 1.1187
C 0.7835 2.9340 -0.6346
H 0.0169 0.0225 -1.8804
N 0.4450 0.3739 0.6154
C 1.8602 2.0383 -0.4058
C -0.1113 -1.0498 -1.8214
C 0.1750 -1.0508 0.6786
C 1.6511 0.8268 0.1528
C -0.9610 -1.2678 1.6454
H 2.8609 2.3349 -0.6753
C -0.1739 3.6524 -0.8158

C#C/C=C\N[C@@H](C=C)CC#N, C9H10N2:

Rotational constants (GHz): 1.478, 0.763, 0.653

21
C9H10N2
H -0.0699 -0.3103 2.4735
H -1.7405 -2.3051 -0.6576
C -1.0275 -1.0899 -2.1914
C -0.6078 2.0254 -0.2786
H -0.8627 3.0435 -0.5323
H 0.4375 1.7992 -0.1172
H 0.7139 -0.5540 -0.3510
C 2.8414 -0.0130 0.7591
C -1.5534 1.0959 -0.1710
N -0.3700 -0.9369 -3.1297
H 2.2858 0.1550 2.8454
H -2.5928 1.3614 -0.3354
C 1.9297 -0.0428 1.8472
C -1.8126 -1.2644 -0.9693
C -1.2970 -0.3532 0.1564
C 0.6256 -0.3192 1.6449
N 0.0836 -0.6781 0.4325
H 4.1934 0.0299 -1.0655
C 3.5523 0.0104 -0.2197
H -1.8735 -0.6154 1.0479
H -2.8556 -1.0384 -1.1881

C#C/C=C/N[C@@H](C=C)COC, C9H13NO:

Rotational constants (GHz): 1.944, 0.514, 0.431

24
C9H13NO
H -0.4656 -2.6711 0.0937
H -0.3648 -0.4810 1.2088
H 2.1481 -3.3105 -1.2896
H 3.0730 -3.2863 0.2297
H -1.4429 1.0823 -1.8530
C -1.7622 -0.3958 -0.3954
N 0.5458 0.4899 -0.4065
O 1.4960 -2.0239 0.1986
H 1.4184 2.3474 -0.1333
H 0.1856 -1.9545 -1.3957
C -0.4096 2.3066 0.9030
C -2.1481 0.4184 -1.3735
C -0.2464 4.7776 1.7904
C -0.3503 -0.5233 0.1106
C 0.5516 1.7576 0.1342
C 2.0768 -3.2463 -0.2000
H 1.4711 0.1255 -0.5677
H -3.1771 0.4442 -1.7004
C -0.3067 3.6443 1.3732
H -1.2976 1.7507 1.1679
H 1.4922 -4.0955 0.1645
C 0.1857 -1.8838 -0.3009
H -2.4836 -1.0455 0.0882
H -0.1892 5.7729 2.1532

C#C/C=C\N[C@@H](C=C)COC, C9H13NO:

Rotational constants (GHz): 1.128, 0.760, 0.468

24
C9H13NO
H -1.5939 -3.6450 1.0783
C 0.1451 2.3031 -2.4142
C 0.7366 1.4146 -0.3391
N -0.0771 -0.7942 0.1192
H 0.2896 1.2124 3.3906
H -0.5269 -0.6914 -0.7804
C -2.0940 -2.8632 -2.0968
H -2.4064 -2.8697 -3.1107
C -1.3172 -2.8411 0.4149
O -0.2675 1.5119 -1.3226
C -0.5543 -1.8296 0.8814
C -1.7500 -2.8798 -0.9364
H -0.2406 -1.8240 1.9166
H 2.2132 -0.1926 1.4547
H 1.0327 1.8791 -2.8924
H -0.6733 2.3221 -3.1272
H 0.3709 3.3249 -2.0957
H -0.6419 0.9320 1.2105
C 1.3083 0.3047 1.7873
H 0.9528 2.3974 0.0934
H 1.9979 0.6076 3.7546
C 0.2430 0.4777 0.7479
C 1.1939 0.7296 3.0438
H 1.6591 1.0137 -0.7776